Conformers, calculated (isolated molecules, atoms numbered as in the SMILES, hydrogens last, from a machine-learned potential, ±0.1 kcal/mol):

**C#CCCN(C)/C=C\Cl**

| conformer | shape | relative energy (kcal/mol) |
| --- | --- | --- |
| 1 | C2-C3-C4-N5 73°; C3-C4-N5-C6 -83°; C4-N5-C7-C8 17° | 0.00 |
| 2 | C2-C3-C4-N5 -179°; C3-C4-N5-C6 -71°; C4-N5-C7-C8 -156° | 0.04 |
| 3 | C2-C3-C4-N5 -62°; C3-C4-N5-C6 -64°; C4-N5-C7-C8 -163° | 0.57 |
| 4 | C2-C3-C4-N5 69°; C3-C4-N5-C6 -82°; C4-N5-C7-C8 -157° | 0.87 |

19
C#CCCN(C)/C=C\Cl conformer 1, 0.00 kcal/mol
C -2.561 1.151 1.516
C -2.052 0.331 0.792
C -1.451 -0.650 -0.109
C -0.431 -0.050 -1.087
N 0.831 0.340 -0.486
C 0.873 1.648 0.148
C 1.696 -0.597 0.021
C 1.817 -1.926 -0.131
Cl 0.829 -2.987 -1.082
H -3.009 1.866 2.159
H -2.243 -1.128 -0.688
H -0.968 -1.437 0.471
H -0.854 0.836 -1.559
H -0.234 -0.780 -1.867
H 0.362 1.671 1.113
H 0.397 2.374 -0.508
H 1.910 1.945 0.287
H 2.462 -0.166 0.654
H 2.627 -2.439 0.357

19
C#CCCN(C)/C=C\Cl conformer 2, 0.04 kcal/mol
C 1.762 -3.365 -1.307
C 1.306 -2.452 -0.665
C 0.724 -1.324 0.054
C -0.083 -0.420 -0.890
N -0.665 0.732 -0.231
C -1.774 0.447 0.660
C 0.201 1.772 0.015
C 0.211 2.776 0.905
Cl -0.916 3.079 2.186
H 2.171 -4.175 -1.857
H 1.515 -0.736 0.525
H 0.079 -1.694 0.852
H 0.566 -0.072 -1.693
H -0.885 -1.000 -1.346
H -2.374 -0.340 0.206
H -2.394 1.329 0.777
H -1.455 0.116 1.652
H 1.027 1.803 -0.687
H 0.983 3.523 0.844

19
C#CCCN(C)/C=C\Cl conformer 3, 0.57 kcal/mol
C 1.352 -2.107 -1.429
C 0.716 -1.967 -0.416
C -0.077 -1.759 0.792
C -1.151 -0.676 0.613
N -0.638 0.645 0.320
C 0.165 1.247 1.367
C -0.464 0.974 -1.002
C 0.232 1.937 -1.625
Cl 1.284 3.122 -0.922
H 1.920 -2.227 -2.318
H 0.583 -1.489 1.617
H -0.568 -2.693 1.073
H -1.734 -0.621 1.534
H -1.826 -0.967 -0.190
H 1.217 0.956 1.313
H -0.239 0.926 2.327
H 0.104 2.328 1.313
H -1.037 0.347 -1.672
H 0.160 2.024 -2.695

19
C#CCCN(C)/C=C\Cl conformer 4, 0.87 kcal/mol
C 0.063 0.897 -3.015
C -0.311 1.211 -1.913
C -0.790 1.576 -0.582
C -1.322 0.384 0.228
N -0.320 -0.571 0.651
C 0.099 -1.583 -0.302
C 0.481 -0.179 1.692
C 1.702 -0.552 2.107
Cl 2.789 -1.667 1.348
H 0.402 0.626 -3.983
H -1.591 2.312 -0.684
H 0.015 2.053 -0.022
H -1.811 0.778 1.121
H -2.075 -0.146 -0.354
H 0.905 -1.250 -0.956
H -0.761 -1.838 -0.919
H 0.422 -2.472 0.231
H 0.011 0.562 2.330
H 2.093 -0.141 3.021

**C#CCCN(C)/C=C/F**

| conformer | shape | relative energy (kcal/mol) |
| --- | --- | --- |
| 1 | C2-C3-C4-N5 -180°; C3-C4-N5-C6 -67°; C4-N5-C7-C8 -145° | 0.00 |
| 2 | C2-C3-C4-N5 74°; C3-C4-N5-C6 -73°; C4-N5-C7-C8 -146° | 0.65 |
| 3 | C2-C3-C4-N5 -68°; C3-C4-N5-C6 -64°; C4-N5-C7-C8 -149° | 0.95 |
| 4 | C2-C3-C4-N5 176°; C3-C4-N5-C6 68°; C4-N5-C7-C8 -8° | 1.15 |
| 5 | C2-C3-C4-N5 76°; C3-C4-N5-C6 -74°; C4-N5-C7-C8 7° | 1.95 |

19
C#CCCN(C)/C=C/F conformer 1, 0.00 kcal/mol
C -0.049 1.276 3.776
C 0.167 0.753 2.711
C 0.383 0.165 1.393
C -0.545 0.799 0.346
N -0.389 0.256 -0.990
C 0.874 0.538 -1.633
C -0.885 -1.031 -1.163
C -0.356 -1.971 -1.948
F -1.007 -3.146 -2.106
H -0.226 1.725 4.721
H 0.205 -0.911 1.433
H 1.424 0.308 1.101
H -0.361 1.872 0.303
H -1.581 0.657 0.654
H 0.767 0.416 -2.710
H 1.153 1.570 -1.428
H 1.685 -0.120 -1.295
H -1.805 -1.250 -0.636
H 0.548 -1.907 -2.529

19
C#CCCN(C)/C=C/F conformer 2, 0.65 kcal/mol
C -1.996 -2.066 1.281
C -0.882 -1.888 0.857
C 0.462 -1.691 0.319
C 0.498 -0.885 -0.990
N 0.252 0.538 -0.865
C -1.106 0.951 -0.584
C 1.252 1.251 -0.221
C 1.073 2.316 0.563
F 2.154 2.980 1.034
H -2.975 -2.217 1.662
H 1.084 -1.190 1.062
H 0.909 -2.670 0.135
H 1.488 -1.006 -1.431
H -0.229 -1.294 -1.692
H -1.791 0.328 -1.152
H -1.231 1.989 -0.895
H -1.367 0.871 0.477
H 2.265 0.921 -0.419
H 0.140 2.764 0.859

19
C#CCCN(C)/C=C/F conformer 3, 0.95 kcal/mol
C -1.500 2.503 -0.274
C -0.714 1.808 -0.867
C 0.211 0.941 -1.589
C -0.061 -0.556 -1.368
N 0.203 -1.055 -0.035
C 1.578 -0.990 0.397
C -0.757 -0.791 0.934
C -0.522 -0.620 2.235
F -1.570 -0.468 3.080
H -2.185 3.114 0.261
H 0.136 1.150 -2.658
H 1.236 1.174 -1.296
H -1.102 -0.772 -1.611
H 0.565 -1.120 -2.061
H 2.227 -1.253 -0.437
H 1.741 -1.709 1.200
H 1.863 0.004 0.768
H -1.779 -0.763 0.583
H 0.430 -0.596 2.737

19
C#CCCN(C)/C=C/F conformer 4, 1.15 kcal/mol
C -2.487 -2.494 1.293
C -1.941 -1.500 0.884
C -1.218 -0.328 0.403
C 0.298 -0.497 0.610
N 1.097 0.585 0.082
C 0.961 1.853 0.772
C 1.240 0.668 -1.297
C 0.840 -0.226 -2.202
F 1.177 -0.043 -3.500
H -2.985 -3.361 1.649
H -1.566 0.556 0.940
H -1.435 -0.168 -0.653
H 0.627 -1.427 0.147
H 0.501 -0.578 1.678
H 1.731 2.536 0.421
H -0.014 2.330 0.620
H 1.106 1.693 1.839
H 1.784 1.535 -1.648
H 0.284 -1.134 -2.038

**C#CCCN(C)/C=C/N(C)C**

| conformer | shape | relative energy (kcal/mol) |
| --- | --- | --- |
| 1 | C2-C3-C4-N5 -177°; C3-C4-N5-C6 -67°; C4-N5-C7-C8 -145°; C7-C8-N9-C10 -8° | 0.00 |
| 2 | C2-C3-C4-N5 -178°; C3-C4-N5-C6 -68°; C4-N5-C7-C8 -140°; C7-C8-N9-C10 3° | 0.08 |
| 3 | C2-C3-C4-N5 -176°; C3-C4-N5-C6 -67°; C4-N5-C7-C8 7°; C7-C8-N9-C10 -134° | 1.42 |
| 4 | C2-C3-C4-N5 80°; C3-C4-N5-C6 -71°; C4-N5-C7-C8 6°; C7-C8-N9-C10 -133° | 2.40 |
| 5 | C2-C3-C4-N5 83°; C3-C4-N5-C6 -69°; C4-N5-C7-C8 5°; C7-C8-N9-C10 -134° | 2.41 |

**C#CCCN(C)/C=C\N(C)C**

| conformer | shape | relative energy (kcal/mol) |
| --- | --- | --- |
| 1 | C2-C3-C4-N5 177°; C3-C4-N5-C6 -78°; C4-N5-C7-C8 43°; C7-C8-N9-C10 -169° | 0.00 |
| 2 | C2-C3-C4-N5 179°; C3-C4-N5-C6 160°; C4-N5-C7-C8 171°; C7-C8-N9-C10 -51° | 0.05 |
| 3 | C2-C3-C4-N5 63°; C3-C4-N5-C6 -159°; C4-N5-C7-C8 -167°; C7-C8-N9-C10 -180° | 0.36 |
| 4 | C2-C3-C4-N5 64°; C3-C4-N5-C6 -91°; C4-N5-C7-C8 40°; C7-C8-N9-C10 -167° | 0.40 |